Calculated conformers (gas phase, atoms numbered as in the SMILES, hydrogens last, ±0.1 kcal/mol)

C=CC[C@@H](C=C)S/C=C/C(=O)O:

conformer: shape | energy above the lowest (kcal/mol)
- 1: C1-C2-C3-C4 118°; C2-C3-C4-C5 64°; C3-C4-C5-C6 -126°; C3-C4-S7-C8 177°; C4-S7-C8-C9 -177° | 0.00
- 2: C1-C2-C3-C4 119°; C2-C3-C4-C5 65°; C3-C4-C5-C6 -125°; C3-C4-S7-C8 177°; C4-S7-C8-C9 -174° | 0.48
- 3: C1-C2-C3-C4 6°; C2-C3-C4-C5 70°; C3-C4-C5-C6 -133°; C3-C4-S7-C8 177°; C4-S7-C8-C9 -178° | 1.23
- 4: C1-C2-C3-C4 124°; C2-C3-C4-C5 173°; C3-C4-C5-C6 9°; C3-C4-S7-C8 -66°; C4-S7-C8-C9 167° | 1.26
- 5: C1-C2-C3-C4 115°; C2-C3-C4-C5 172°; C3-C4-C5-C6 11°; C3-C4-S7-C8 84°; C4-S7-C8-C9 -174° | 1.68

C=CC[C@@H](C=C)S/C=C\C(=O)O:

- 1: C1-C2-C3-C4 117°; C2-C3-C4-C5 64°; C3-C4-C5-C6 -123°; C3-C4-S7-C8 176°; C4-S7-C8-C9 -178° | 0.00
- 2: C1-C2-C3-C4 119°; C2-C3-C4-C5 67°; C3-C4-C5-C6 -119°; C3-C4-S7-C8 71°; C4-S7-C8-C9 -177° | 1.70
- 3: C1-C2-C3-C4 126°; C2-C3-C4-C5 -73°; C3-C4-C5-C6 3°; C3-C4-S7-C8 -84°; C4-S7-C8-C9 177° | 2.23
- 4: C1-C2-C3-C4 -4°; C2-C3-C4-C5 167°; C3-C4-C5-C6 9°; C3-C4-S7-C8 -70°; C4-S7-C8-C9 175° | 2.29
- 5: C1-C2-C3-C4 -117°; C2-C3-C4-C5 173°; C3-C4-C5-C6 -119°; C3-C4-S7-C8 -63°; C4-S7-C8-C9 179° | 2.46

C=CC[C@@H](C=C)S/C=C/C(C)C:

- 1: C1-C2-C3-C4 119°; C2-C3-C4-C5 64°; C3-C4-C5-C6 -127°; C3-C4-S7-C8 175°; C4-S7-C8-C9 -142° | 0.00
- 2: C1-C2-C3-C4 120°; C2-C3-C4-C5 65°; C3-C4-C5-C6 -124°; C3-C4-S7-C8 175°; C4-S7-C8-C9 140° | 0.09
- 3: C1-C2-C3-C4 117°; C2-C3-C4-C5 -61°; C3-C4-C5-C6 -127°; C3-C4-S7-C8 170°; C4-S7-C8-C9 -136° | 0.38
- 4: C1-C2-C3-C4 127°; C2-C3-C4-C5 175°; C3-C4-C5-C6 11°; C3-C4-S7-C8 -60°; C4-S7-C8-C9 137° | 0.41
- 5: C1-C2-C3-C4 116°; C2-C3-C4-C5 -60°; C3-C4-C5-C6 -125°; C3-C4-S7-C8 172°; C4-S7-C8-C9 144° | 0.90

C=CC[C@@H](C=C)S/C=C\C(C)C:

- 1: C1-C2-C3-C4 -118°; C2-C3-C4-C5 -61°; C3-C4-C5-C6 -120°; C3-C4-S7-C8 168°; C4-S7-C8-C9 180° | 0.00
- 2: C1-C2-C3-C4 117°; C2-C3-C4-C5 62°; C3-C4-C5-C6 -121°; C3-C4-S7-C8 -61°; C4-S7-C8-C9 139° | 0.83
- 3: C1-C2-C3-C4 -2°; C2-C3-C4-C5 74°; C3-C4-C5-C6 5°; C3-C4-S7-C8 70°; C4-S7-C8-C9 -151° | 0.97
- 4: C1-C2-C3-C4 118°; C2-C3-C4-C5 64°; C3-C4-C5-C6 -116°; C3-C4-S7-C8 -61°; C4-S7-C8-C9 174° | 1.04
- 5: C1-C2-C3-C4 127°; C2-C3-C4-C5 -73°; C3-C4-C5-C6 4°; C3-C4-S7-C8 -82°; C4-S7-C8-C9 166° | 1.14